# Heats of reaction, calculated (isolated molecules, 298.15 K, from a machine-learned potential, ±2 kJ/mol)

reaction,type,heat of reaction (kJ/mol),Gibbs energy of reaction (kJ/mol),log10 K
O=[N+]([O-])CC(O)Br → O=C(Br)C[N+](=O)[O-] + [H][H],loss of hydrogen from the alcohol,74.2,33.9,-5.9
O=[N+]([O-])CC(O)Br + C → CC[N+](=O)[O-] + OCBr,exchange of groups with methane,20.4,7.9,-1.4
O=[N+]([O-])CC(O)Br + N → NC(O)C[N+](=O)[O-] + Br,exchange of bromine for amino,-5.9,-3.2,0.6
O=[N+]([O-])CC(O)Br + C → CC(O)Br + C[N+](=O)[O-],exchange of groups with methane,6.6,-6.7,1.2
O=[N+]([O-])c1ccc(C(Br)CO)cc1 → O=CC(Br)c1ccc([N+](=O)[O-])cc1 + [H][H],loss of hydrogen from the alcohol,90.4,52.2,-9.1
O=[N+]([O-])c1ccc(C(Br)CO)cc1 + Cl → O=[N+]([O-])c1ccc(C(Cl)CO)cc1 + Br,exchange of bromine for chlorine,9.1,8.6,-1.5
O=[N+]([O-])c1ccc(C(Br)CO)cc1 + N → NC(CO)c1ccc([N+](=O)[O-])cc1 + Br,exchange of bromine for amino,14.2,16.6,-2.9
O=[N+]([O-])c1ccc(C(Br)CO)cc1 + C → CCO + O=[N+]([O-])c1ccc(CBr)cc1,exchange of groups with methane,24.4,13.0,-2.3
OC(Br)CC1CO1 + C → CCC1CO1 + OCBr,exchange of groups with methane,37.7,26.0,-4.5
OC(Br)CC1CO1 + ClCl → OC(Br)CC1OC1Cl + Cl,chlorination of a saturated carbon,-121.1,-122.3,21.4
OC(Br)CC1CO1 + ClCl → OC(Br)C(Cl)C1CO1 + Cl,chlorination of a saturated carbon,-112.5,-110.0,19.3
OC(Br)CC1CO1 + N → NC(O)CC1CO1 + Br,exchange of bromine for amino,5.1,6.8,-1.2
OCC(Br)Br + C → CC(Br)Br + CO,exchange of groups with methane,26.2,17.4,-3.0
OCC(Br)Br + Cl → OCC(Cl)Br + Br,exchange of bromine for chlorine,7.0,6.8,-1.2
OCC(Br)Br + ClCl → OCC(Cl)(Br)Br + Cl,chlorination of a saturated carbon,-95.0,-91.6,16.0
OCC(Br)Br + C → BrCBr + CCO,exchange of groups with methane,30.1,21.6,-3.8
OCC(Br)Cc1ccccc1 + ClCl → OCC(Cl)(Br)Cc1ccccc1 + Cl,chlorination of a saturated carbon,-116.4,-111.3,19.5
OCC(Br)Cc1ccccc1 + ClCl → OC(Cl)C(Br)Cc1ccccc1 + Cl,chlorination of a saturated carbon,-133.9,-130.6,22.9
OCC(Br)Cc1ccccc1 → OCC=Cc1ccccc1 + Br,loss of hydrogen bromide,73.6,25.7,-4.5
OCC(Br)Cc1ccccc1 + ClCl → OCC(Br)Cc1cccc(Cl)c1 + Cl,chlorination of the aromatic ring,-123.1,-120.1,21.0
OCC(Br)c1ccco1 → OC=Cc1ccco1 + Br,loss of hydrogen bromide,31.1,-11.5,2.0
OCC(Br)c1ccco1 + Cl → OCC(Cl)c1ccco1 + Br,exchange of bromine for chlorine,10.7,10.4,-1.8
OCC(Br)c1ccco1 + C → BrCc1ccco1 + CCO,exchange of groups with methane,25.4,14.7,-2.6
OCC(Br)c1ccco1 + ClCl → OCC(Br)c1ccc(Cl)o1 + Cl,chlorination of the aromatic ring,-109.6,-106.2,18.6